**Bond dissociation enthalpy by substituent (computed, gas phase, 298.15 K, ±0.5 kcal/mol)**

substituent	molecule	product	bond dissociation enthalpy (kcal/mol)
bromo	CCC(Br)C#N	C[CH]C(Br)C#N + [H]	96.6
silyl	CCC([SiH3])C#N	C[CH]C([SiH3])C#N + [H]	97.9
allyl	C=CCC(C#N)CC	C=CCC(C#N)[CH]C + [H]	100.2
amino	CCC(N)C#N	C[CH]C(N)C#N + [H]	100.3
2-thienyl	CCC(C#N)c1cccs1	C[CH]C(C#N)c1cccs1 + [H]	100.4
2-furyl	CCC(C#N)c1ccco1	C[CH]C(C#N)c1ccco1 + [H]	100.9
propynyl	CC#CC(C#N)CC	CC#CC(C#N)[CH]C + [H]	100.9

substituent	molecule	product	bond dissociation enthalpy (kcal/mol)
tert-butyl	Cc1ccc(C(C)(C)C)nn1	Cc1[c]cc(C(C)(C)C)nn1 + [H]	110.1
isopropyl	Cc1ccc(C(C)C)nn1	Cc1[c]cc(C(C)C)nn1 + [H]	110.3
benzyl	Cc1ccc(Cc2ccccc2)nn1	Cc1[c]cc(Cc2ccccc2)nn1 + [H]	110.5
H	Cc1cccnn1	Cc1[c]ccnn1 + [H]	110.5
amino	Cc1ccc(N)nn1	Cc1[c]cc(N)nn1 + [H]	110.7
methylthio	CSc1ccc(C)nn1	CSc1c[c]c(C)nn1 + [H]	110.9
mercapto	Cc1ccc(S)nn1	Cc1[c]cc(S)nn1 + [H]	110.9
methoxy	COc1ccc(C)nn1	COc1c[c]c(C)nn1 + [H]	110.9
acetyl	CC(=O)c1ccc(C)nn1	CC(=O)c1c[c]c(C)nn1 + [H]	111.0
chloro	Cc1ccc(Cl)nn1	Cc1[c]cc(Cl)nn1 + [H]	111.1
acetoxy	CC(=O)Oc1ccc(C)nn1	CC(=O)Oc1c[c]c(C)nn1 + [H]	111.3
acetamido	CC(=O)Nc1ccc(C)nn1	CC(=O)Nc1c[c]c(C)nn1 + [H]	111.3
trifluoromethyl	Cc1ccc(C(F)(F)F)nn1	Cc1[c]cc(C(F)(F)F)nn1 + [H]	111.3
hydroxy	Cc1ccc(O)nn1	Cc1[c]cc(O)nn1 + [H]	111.3
hydroxymethyl	Cc1ccc(CO)nn1	Cc1[c]cc(CO)nn1 + [H]	111.3
fluoro	Cc1ccc(F)nn1	Cc1[c]cc(F)nn1 + [H]	111.4
methylsulfonyl	Cc1ccc(S(C)(=O)=O)nn1	Cc1[c]cc(S(C)(=O)=O)nn1 + [H]	111.4
cyano	Cc1ccc(C#N)nn1	Cc1[c]cc(C#N)nn1 + [H]	111.5
carboxy	Cc1ccc(C(=O)O)nn1	Cc1[c]cc(C(=O)O)nn1 + [H]	112.0
nitro	Cc1ccc([N+](=O)[O-])nn1	Cc1[c]cc([N+](=O)[O-])nn1 + [H]	112.0

substituent	molecule	product	bond dissociation enthalpy (kcal/mol)
H	CC(=O)Nc1ccccc1	CC(=O)Nc1[c]cccc1 + [H]	112.9
ethyl	CCc1cccc(NC(C)=O)c1	CCc1cc[c]c(NC(C)=O)c1 + [H]	113.2
tert-butyl	CC(=O)Nc1cccc(C(C)(C)C)c1	CC(=O)Nc1[c]ccc(C(C)(C)C)c1 + [H]	113.2
2-hydroxyethyl	CC(=O)Nc1cccc(CCO)c1	CC(=O)Nc1[c]ccc(CCO)c1 + [H]	113.2
isopropenyl	C=C(C)c1cccc(NC(C)=O)c1	C=C(C)c1cc[c]c(NC(C)=O)c1 + [H]	113.2
2-oxopropyl	CC(=O)Cc1cccc(NC(C)=O)c1	CC(=O)Cc1cc[c]c(NC(C)=O)c1 + [H]	113.3
formyl	CC(=O)Nc1cccc(C=O)c1	CC(=O)Nc1[c]ccc(C=O)c1 + [H]	113.3
benzyl	CC(=O)Nc1cccc(Cc2ccccc2)c1	CC(=O)Nc1[c]ccc(Cc2ccccc2)c1 + [H]	113.3
4-cyanophenyl	CC(=O)Nc1cccc(-c2ccc(C#N)cc2)c1	CC(=O)Nc1[c]ccc(-c2ccc(C#N)cc2)c1 + [H]	113.4
methoxycarbonyl	COC(=O)c1cccc(NC(C)=O)c1	COC(=O)c1cc[c]c(NC(C)=O)c1 + [H]	113.4
mercapto	CC(=O)Nc1cccc(S)c1	CC(=O)Nc1[c]ccc(S)c1 + [H]	113.7
nitro	CC(=O)Nc1cccc([N+](=O)[O-])c1	CC(=O)Nc1[c]ccc([N+](=O)[O-])c1 + [H]	113.7
bromo	CC(=O)Nc1cccc(Br)c1	CC(=O)Nc1[c]ccc(Br)c1 + [H]	113.7
amino	CC(=O)Nc1cccc(N)c1	CC(=O)Nc1[c]ccc(N)c1 + [H]	114.0